Calculated positions (pm) and forces (nN, ±0.014), distorted molecules. Atoms in the order of the SMILES, hydrogens last

## OOCc1ccc(Cl)cc1

Energy above the relaxed shape: 38 zJ

atom x y z Fx Fy Fz
O1 -9.3 45.2 -295.0 0.491 0.929 -0.140
O2 124.5 63.2 -238.3 -0.898 -0.246 0.208
C3 106.3 130.0 -114.0 -1.237 1.342 0.349
C4 35.3 47.5 -9.6 1.263 -1.600 -0.179
C5 101.7 -64.5 43.9 -2.197 -0.379 0.772
C6 35.3 -149.7 135.7 3.508 2.062 -2.140
C7 -87.8 -112.1 174.8 -3.443 -2.667 3.122
Cl8 -173.0 -218.7 292.3 0.785 1.046 -0.938
C9 -156.9 -4.7 127.0 -0.227 1.403 -1.357
C10 -95.1 73.3 30.7 0.580 1.021 -0.428
H11 -32.9 -43.5 -267.3 0.274 -0.537 0.352
H12 208.1 150.5 -80.7 -0.020 0.166 -0.253
H13 49.4 226.1 -127.9 1.060 -1.253 -0.143
H14 200.2 -91.2 13.4 0.929 0.066 -0.395
H15 89.3 -231.5 177.3 -0.067 -0.885 0.385
H16 -256.8 19.5 156.3 -0.504 -0.247 0.525
H17 -144.0 159.3 -14.0 -0.299 -0.223 0.263

## C=C[C@@H](N)OC/C=C/CF

Energy above the relaxed shape: 286 zJ

atom x y z Fx Fy Fz
C1 -204.6 26.1 -171.5 5.881 -0.933 0.513
C2 -85.0 87.6 -201.2 -2.982 -5.723 3.559
C3 45.3 32.0 -150.1 4.110 10.532 -6.261
N4 145.8 40.4 -265.2 -0.782 -16.478 8.610
O5 102.3 128.8 -58.0 -1.811 -0.529 2.701
C6 33.2 127.5 75.5 3.327 1.656 -2.701
C7 69.4 6.4 150.9 -2.795 -2.765 0.046
C8 -33.3 -80.2 186.7 7.536 1.301 1.260
C9 -3.5 -202.7 267.3 2.971 0.601 -2.464
F10 -64.9 -199.5 387.3 -0.552 -0.071 1.598
H11 -202.6 -69.3 -113.7 -0.311 1.419 -1.000
H12 -292.6 60.8 -213.2 -2.766 1.018 -0.644
H13 -83.0 179.9 -247.3 0.333 2.655 -1.807
H14 46.8 -55.9 -104.6 -0.546 -6.597 2.274
H15 240.0 2.8 -232.6 -3.043 1.634 -1.043
H16 152.1 120.2 -302.1 0.856 12.739 -5.095
H17 -71.2 144.6 57.7 -0.975 -0.263 0.360
H18 78.6 214.8 122.5 -0.410 0.110 0.095
H19 180.1 -11.6 160.7 -2.294 -0.137 0.408
H20 -132.1 -54.9 170.8 -3.017 0.870 -0.740
H21 -34.5 -288.0 211.8 -1.021 -1.549 -0.322
H22 108.4 -215.1 275.7 -1.708 0.510 0.655

## C=CC/C(O)=C\C(=O)CBr

Energy above the relaxed shape: 883 zJ

atom x y z Fx Fy Fz
C1 -39.7 68.7 352.7 21.158 -3.779 5.950
C2 15.8 15.2 248.0 7.989 -4.550 -7.993
C3 -47.1 -28.9 103.0 -5.713 -10.672 16.157
C4 -10.9 45.2 7.3 9.999 18.461 -16.886
O5 15.0 186.0 37.3 -2.872 -2.776 5.603
C6 27.5 34.6 -126.2 -3.932 -8.533 6.013
C7 8.2 -109.5 -173.6 1.962 5.028 -6.865
O8 -28.4 -214.8 -128.0 -0.059 0.537 1.530
C9 50.2 -104.5 -329.8 -0.606 -1.230 1.420
Br10 -70.8 -20.3 -456.4 -0.486 -0.078 0.652
H11 21.7 82.7 453.7 -2.448 -0.152 -4.011
H12 -125.4 88.3 346.7 -20.235 4.674 -0.344
H13 155.8 -16.5 219.1 -6.665 1.785 2.759
H14 -26.7 -136.5 83.3 -0.258 1.095 0.542
H15 -156.5 -19.8 110.3 -0.246 -0.346 0.435
H16 -8.1 191.5 138.8 1.303 0.572 -4.459
H17 52.2 114.9 -190.2 0.307 0.717 -0.579
H18 63.9 -204.6 -361.3 -0.313 -1.651 -0.720
H19 141.2 -54.0 -352.4 1.122 0.901 0.798

## C=CCNC(=S)NNC(C)=O

Energy above the relaxed shape: 286 zJ

atom x y z Fx Fy Fz
C1 197.8 158.5 -121.0 -3.906 -3.854 -10.276
C2 180.3 37.5 -186.9 0.233 3.173 1.952
C3 214.3 -93.6 -123.0 0.027 2.022 4.235
N4 101.5 -183.9 -119.1 -1.395 -2.859 0.559
C5 -3.9 -179.6 -28.2 1.315 2.222 -1.791
S6 -118.2 -297.9 -16.9 -0.230 -0.564 0.389
N7 -7.4 -61.6 38.6 -1.519 4.291 1.997
N8 -122.6 -29.3 126.6 3.370 -16.168 -4.187
C9 -155.3 89.2 145.8 -3.042 3.703 0.487
C10 -280.0 111.3 214.3 -3.642 5.994 0.581
O11 -84.7 172.5 102.6 4.779 8.276 -2.219
H12 162.8 245.1 -176.3 0.376 0.157 0.417
H13 222.8 170.0 -26.8 2.486 0.442 7.019
H14 131.6 32.3 -285.4 0.705 0.344 0.657
H15 295.1 -140.4 -172.2 1.164 -1.095 -1.158
H16 255.0 -68.7 -15.5 -1.336 -1.013 -2.739
H17 108.8 -278.2 -161.6 0.109 1.924 0.742
H18 31.8 30.3 0.0 -1.167 -2.780 1.021
H19 -189.5 -108.5 115.9 0.967 1.083 0.746
H20 -258.6 158.7 313.0 -0.372 -0.121 -1.308
H21 -347.9 186.7 148.9 2.636 -2.818 2.620
H22 -333.2 24.2 234.7 -1.557 -2.362 0.258

## O[C@@H](/C=C/C(F)F)C(F)F

Energy above the relaxed shape: 223 zJ

atom x y z Fx Fy Fz
O1 -45.3 179.6 -63.7 1.821 1.790 0.710
C2 16.0 113.3 50.3 -10.755 -1.111 -0.406
C3 -23.7 -36.4 38.0 6.998 5.314 9.088
C4 -69.2 -87.3 -66.6 -5.604 -3.766 -9.603
C5 -96.3 -234.6 -77.4 2.991 0.206 7.109
F6 -39.3 -296.3 -176.4 2.305 -0.973 -3.639
F7 -224.6 -255.3 -90.3 -3.700 -0.453 0.062
C8 154.1 142.2 57.9 1.960 -2.085 6.871
F9 169.7 269.4 78.0 1.060 3.936 -0.254
F10 198.9 81.3 181.8 -0.388 0.599 -2.711
H11 -27.1 276.3 -52.2 -0.507 -2.114 -0.341
H12 -42.2 156.4 139.7 2.226 -1.136 -1.191
H13 15.1 -92.3 128.4 -1.088 0.387 -2.085
H14 -117.1 -32.3 -153.1 1.808 -0.343 1.733
H15 -54.4 -284.7 20.1 -1.673 1.072 -2.340
H16 212.7 106.4 -18.0 2.546 -1.324 -3.001

## O=C(O)CC(=O)/N=C/c1ccc(Cl)cc1

Energy above the relaxed shape: 552 zJ

atom x y z Fx Fy Fz
O1 227.7 -156.2 -147.7 -0.020 -0.072 -0.007
C2 166.2 -258.8 -160.8 0.028 0.028 0.018
O3 218.6 -380.0 -135.2 -0.002 0.035 -0.012
C4 23.9 -269.5 -208.8 -0.041 -0.027 -0.006
C5 -37.9 -132.3 -221.7 0.014 -0.005 0.100
O6 -64.1 -81.9 -328.1 -0.012 0.022 -0.078
N7 -68.2 -72.7 -98.3 0.042 -0.040 -0.100
C8 -14.1 40.1 -73.2 -0.131 -0.100 0.102
C9 -42.4 114.9 49.3 -2.079 -2.306 0.960
C10 21.6 236.8 70.6 0.099 3.011 2.877
C11 -3.6 311.1 185.2 -3.144 -3.431 1.491
C12 -121.1 247.0 306.1 14.609 12.619 -10.432
Cl13 -127.0 353.4 421.0 -2.011 3.418 6.569
C14 -158.9 140.0 259.2 -8.058 -11.197 1.571
C15 -132.7 66.9 144.5 2.026 -0.010 -3.218
H16 309.9 -365.1 -107.5 -0.003 0.001 0.000
H17 -32.4 -330.7 -138.4 0.025 0.014 -0.016
H18 23.5 -318.7 -305.9 0.007 0.008 0.018
H19 56.9 84.9 -142.9 0.017 0.006 -0.024
H20 91.7 273.9 -3.0 0.087 0.083 -0.045
H21 45.4 405.7 202.5 -0.125 0.207 0.407
H22 -228.4 104.2 333.5 -1.328 -2.395 -0.308
H23 -181.7 -27.9 127.2 0.000 0.127 0.127